# Computed proton affinities of ON=CC(CF)C(Nc1ncon1)c1ncns1 (isolated molecules, 298.15 K, from a machine-learned potential, ±0.03 eV)

{"ion_formed": "ON=CC(CF)C(Nc1ncon1)c1[nH+]cns1", "atom": "N", "proton_affinity_ev": 9.466}
{"ion_formed": "ON=CC(CF)C(Nc1nco[nH+]1)c1ncns1", "atom": "N", "proton_affinity_ev": 9.321}
{"ion_formed": "ON=CC(CF)C(Nc1noc[nH+]1)c1ncns1", "atom": "N", "proton_affinity_ev": 9.241}
{"ion_formed": "ON=CC(CF)C(Nc1ncon1)c1nc[nH+]s1", "atom": "N", "proton_affinity_ev": 9.201}
{"ion_formed": "ON=CC(CF)C([NH2+]c1ncon1)c1ncns1", "atom": "N", "proton_affinity_ev": 9.102}
{"ion_formed": "O[NH+]=CC(CF)C(Nc1ncon1)c1ncns1", "atom": "N", "proton_affinity_ev": 9.018}